## Computed conformers of CSC=C=COc1ccccc1 (gas phase, atoms numbered as in the SMILES, hydrogens last, ±0.4 kJ/mol)

conformer	shape	energy above the lowest (kJ/mol)
1	C1-S2-C3-C4 3°; C4-C5-O6-C7 1°; C5-O6-C7-C8 104°	0.00
2	C1-S2-C3-C4 -1°; C4-C5-O6-C7 149°; C5-O6-C7-C8 -26°	2.41
3	C1-S2-C3-C4 0°; C4-C5-O6-C7 143°; C5-O6-C7-C8 -24°	2.51
4	C1-S2-C3-C4 -148°; C4-C5-O6-C7 -11°; C5-O6-C7-C8 -52°	9.36